# Electron affinities of radicals, computed (gas phase, 298.15 K, from a machine-learned potential, ±0.018 eV)

| radical | anion | electron affinity (eV) |
| --- | --- | --- |
| [CH2]C(=O)N=CS | [CH2-]C(=O)N=CS | 2.233 |
| CC(=O)N=C[S] | CC(=O)N=C[S-] | 2.873 |